Geometry, computed (isolated molecules, Å, at the energy minimum):

**CSC/C=C\O, C4H8OS**

14
C4H8OS
C 0.708 0.609 -1.716
S -0.686 -0.496 -1.442
C -0.126 -1.335 0.070
C 0.184 -0.450 1.240
C -0.474 0.654 1.611
O -1.525 1.231 0.986
H 0.480 1.192 -2.604
H 1.616 0.035 -1.886
H 0.841 1.275 -0.867
H -0.939 -2.027 0.299
H 0.744 -1.938 -0.184
H 1.013 -0.743 1.869
H -0.184 1.202 2.496
H -1.651 0.790 0.128

Rotational constants (GHz): 4.233, 2.071, 1.842

**CSC/C=C\P(C)C, C6H13PS**

21
C6H13PS
C -0.909 1.954 -1.832
S -1.817 0.674 -2.712
C -1.086 -0.789 -1.925
C -1.474 -0.882 -0.488
C -0.653 -0.722 0.559
P 1.133 -0.395 0.454
C 1.709 -1.668 1.649
C 1.204 1.069 1.566
H 0.160 1.864 -2.020
H -1.104 1.900 -0.763
H -1.262 2.909 -2.212
H -1.484 -1.634 -2.487
H -0.005 -0.762 -2.052
H -2.529 -1.056 -0.307
H -1.081 -0.793 1.557
H 2.761 -1.496 1.877
H 1.137 -1.640 2.577
H 1.615 -2.657 1.204
H 0.781 1.936 1.060
H 0.659 0.898 2.496
H 2.245 1.288 1.801

Rotational constants (GHz): 2.704, 0.714, 0.626

**CSC/C=C\[N+](=O)[O-], C4H7NO2S**

15
C4H7NO2S
C 0.589 -1.866 0.703
S -0.610 -2.047 -0.627
C -1.293 -0.365 -0.659
C -0.260 0.573 -1.175
C 0.486 1.482 -0.543
N 0.402 1.812 0.869
O -0.313 1.151 1.611
O 1.088 2.761 1.227
H 0.097 -1.589 1.632
H 1.347 -1.129 0.450
H 1.065 -2.837 0.817
H -2.121 -0.416 -1.364
H -1.664 -0.097 0.322
H -0.039 0.476 -2.231
H 1.226 2.091 -1.034

Rotational constants (GHz): 3.566, 0.981, 0.881

**CSC/C=C\c1ccc(C(F)(F)F)cc1, C11H11F3S**

26
C11H11F3S
C 2.535 0.624 -1.797
S 3.819 0.358 -0.564
C 2.759 0.140 0.894
C 2.073 1.418 1.242
C 0.765 1.682 1.120
C -0.284 0.730 0.708
C -0.414 -0.531 1.292
C -1.399 -1.415 0.868
C -2.271 -1.041 -0.145
C -3.357 -1.971 -0.594
F -4.539 -1.660 -0.039
F -3.098 -3.241 -0.271
F -3.533 -1.924 -1.920
C -2.175 0.223 -0.721
C -1.193 1.101 -0.289
H 1.884 -0.246 -1.869
H 1.945 1.507 -1.559
H 3.037 0.775 -2.749
H 3.434 -0.175 1.690
H 2.062 -0.670 0.694
H 2.731 2.229 1.530
H 0.433 2.698 1.302
H 0.250 -0.816 2.096
H -1.487 -2.390 1.325
H -2.860 0.513 -1.505
H -1.116 2.082 -0.739

Rotational constants (GHz): 1.148, 0.224, 0.216